## Hydration of the carbonyl group with O by substituent, computed (isolated molecules, 298.15 K, from a machine-learned potential, ±0.8 kcal/mol)

| substituent | molecule | product | reaction enthalpy (kcal/mol) |
| --- | --- | --- | --- |
| bromo | NCc1cccc(C(=O)CBr)c1 | NCc1cccc(C(O)(O)CBr)c1 | -5.9 |
| methylthio | CSCC(=O)c1cccc(CN)c1 | CSCC(O)(O)c1cccc(CN)c1 | -5.4 |
| trifluoromethyl | NCc1cccc(C(=O)CC(F)(F)F)c1 | NCc1cccc(C(O)(O)CC(F)(F)F)c1 | -3.9 |
| H | CC(=O)c1cccc(CN)c1 | CC(O)(O)c1cccc(CN)c1 | -2.7 |
| tert-butyl | CC(C)(C)CC(=O)c1cccc(CN)c1 | CC(C)(C)CC(O)(O)c1cccc(CN)c1 | -1.0 |